# Enthalpies of isomers, calculated (gas phase, 298.15 K, ±1 kJ/mol)

## C4H5F3S

isomer: relative enthalpy (kJ/mol)
FC(F)(F)[C@@H]1C[C@H]1S: 0
FC(F)(F)[C@@H]1C[C@@H]1S: 11

## C12H15F3N2O2

CC(C)c1cccc(OC(F)(F)F)c1/C=N/OCN: 0
CC(C)c1cccc(OC(F)(F)F)c1/C=N\OCN: 1